Heats of reaction (computed, gas phase, 298.15 K, ±3 kJ/mol)

reaction: ΔH (kJ/mol)
O=C(NCCO)NC[N+](=O)[O-] + 3 [H][H] (hydrogen) ⇌ NCNC(=O)NCCO + 2 O (water): -436
O=C(NCCO)NC[N+](=O)[O-] + ClCl (chlorine) ⇌ O=C(NCC(O)Cl)NC[N+](=O)[O-] + Cl (hydrogen chloride): -142
O=C(NCCO)NC[N+](=O)[O-] + O (water) ⇌ NC[N+](=O)[O-] + O=C(O)NCCO: 19
O=C(NCCO)NC[N+](=O)[O-] + C (methane) ⇌ CCO (ethanol) + CNC(=O)NC[N+](=O)[O-]: 32
O=C(NCCc1ccccc1)NCC(F)(F)F + ClCl (chlorine) ⇌ O=C(NCCc1ccc(Cl)cc1)NCC(F)(F)F + Cl (hydrogen chloride): -120
O=C(NCCc1ccccc1)NCC(F)(F)F + ClCl (chlorine) ⇌ O=C(NCC(F)(F)F)NC(Cl)Cc1ccccc1 + Cl (hydrogen chloride): -125
O=C(NCCc1ccccc1)NCC(F)(F)F + ClCl (chlorine) ⇌ O=C(NCC(Cl)c1ccccc1)NCC(F)(F)F + Cl (hydrogen chloride): -123
O=C(NCCc1ccccc1)NCC(F)(F)F + C (methane) ⇌ CC(F)(F)F + CNC(=O)NCCc1ccccc1: 8
O=C(NCCl)NCC1CC1 + [H][H] (hydrogen) ⇌ CC(C)CNC(=O)NCCl: -160
O=C(NCCl)NCC1CC1 + ClCl (chlorine) ⇌ O=C(NCCl)NC(Cl)C1CC1 + Cl (hydrogen chloride): -130
O=C(NCCl)NCC1CC1 + ClCl (chlorine) ⇌ O=C(NCC1CC1)NC(Cl)Cl + Cl (hydrogen chloride): -108
O=C(NCCl)NCC1CC1 + C (methane) ⇌ CC1CC1 (methylcyclopropane) + CNC(=O)NCCl: 22
O=C(NCF)NCS + ClCl (chlorine) ⇌ O=C(NCS)NC(F)Cl + Cl (hydrogen chloride): -121
O=C(NCF)NCS + ClCl (chlorine) ⇌ O=C(NCF)NC(S)Cl + Cl (hydrogen chloride): -106
O=C(NCF)NCS + O (water) ⇌ NCS + O=C(O)NCF: 16
O=C(NCF)NCS + O (water) ⇌ NCF + O=C(O)NCS: 0
O=C(NCO)NCC(F)(F)F + C (methane) ⇌ CCNC(=O)NCO + FC(F)F (fluoroform): 29
O=C(NCO)NCC(F)(F)F + O (water) ⇌ NCO + O=C(O)NCC(F)(F)F: 19
O=C(NCO)NCC(F)(F)F + ClCl (chlorine) ⇌ O=C(NCO)NC(Cl)C(F)(F)F + Cl (hydrogen chloride): -110
O=C(NCO)NCC(F)(F)F + ClCl (chlorine) ⇌ O=C(NCC(F)(F)F)NC(O)Cl + Cl (hydrogen chloride): -129
O=C(NCO)NCC1CC1 + O (water) ⇌ NCO + O=C(O)NCC1CC1: 19
O=C(NCO)NCC1CC1 + ClCl (chlorine) ⇌ O=C(NCO)NCC1(Cl)CC1 + Cl (hydrogen chloride): -132
O=C(NCO)NCC1CC1 + ClCl (chlorine) ⇌ O=C(NCO)NCC1CC1Cl + Cl (hydrogen chloride): -118
O=C(NCO)NCC1CC1 + [H][H] (hydrogen) ⇌ CC(C)CNC(=O)NCO: -157